Calculated conformers (gas phase, atoms numbered as in the SMILES, hydrogens last, ±0.4 kJ/mol)

OCCCC1CCC1:

{"conformer": "1", "shape": "H9-O1-C2-C3 -178°; O1-C2-C3-C4 64°; C2-C3-C4-C5 -179°; C3-C4-C5-C6 67°", "energy_above_the_lowest_kj_per_mol": 0.00}
{"conformer": "2", "shape": "H9-O1-C2-C3 179°; O1-C2-C3-C4 -179°; C2-C3-C4-C5 -179°; C3-C4-C5-C6 68°", "energy_above_the_lowest_kj_per_mol": 0.62}
{"conformer": "3", "shape": "H9-O1-C2-C3 178°; O1-C2-C3-C4 59°; C2-C3-C4-C5 66°; C3-C4-C5-C6 65°", "energy_above_the_lowest_kj_per_mol": 1.32}
{"conformer": "4", "shape": "H9-O1-C2-C3 -63°; O1-C2-C3-C4 61°; C2-C3-C4-C5 62°; C3-C4-C5-C6 169°", "energy_above_the_lowest_kj_per_mol": 2.14}
{"conformer": "5", "shape": "H9-O1-C2-C3 -57°; O1-C2-C3-C4 179°; C2-C3-C4-C5 67°; C3-C4-C5-C6 170°", "energy_above_the_lowest_kj_per_mol": 2.77}

C#C[C@H](Cl)CC=C:

{"conformer": "1", "shape": "C2-C3-C5-C6 -62°; C3-C5-C6-C7 -117°", "energy_above_the_lowest_kj_per_mol": 0.00}
{"conformer": "2", "shape": "C2-C3-C5-C6 -175°; C3-C5-C6-C7 117°", "energy_above_the_lowest_kj_per_mol": 0.79}
{"conformer": "3", "shape": "C2-C3-C5-C6 -66°; C3-C5-C6-C7 117°", "energy_above_the_lowest_kj_per_mol": 2.07}
{"conformer": "4", "shape": "C2-C3-C5-C6 59°; C3-C5-C6-C7 -119°", "energy_above_the_lowest_kj_per_mol": 2.51}
{"conformer": "5", "shape": "C2-C3-C5-C6 -69°; C3-C5-C6-C7 -3°", "energy_above_the_lowest_kj_per_mol": 5.40}

C#C[C@H](Cl)CCc1ccccc1:

{"conformer": "1", "shape": "C2-C3-C5-C6 -176°; C3-C5-C6-C7 58°; C5-C6-C7-C8 74°", "energy_above_the_lowest_kj_per_mol": 0.00}
{"conformer": "2", "shape": "C2-C3-C5-C6 -62°; C3-C5-C6-C7 -60°; C5-C6-C7-C8 -73°", "energy_above_the_lowest_kj_per_mol": 0.84}
{"conformer": "3", "shape": "C2-C3-C5-C6 59°; C3-C5-C6-C7 -178°; C5-C6-C7-C8 -87°", "energy_above_the_lowest_kj_per_mol": 3.91}
{"conformer": "4", "shape": "C2-C3-C5-C6 -174°; C3-C5-C6-C7 177°; C5-C6-C7-C8 -92°", "energy_above_the_lowest_kj_per_mol": 4.83}
{"conformer": "5", "shape": "C2-C3-C5-C6 70°; C3-C5-C6-C7 -63°; C5-C6-C7-C8 109°", "energy_above_the_lowest_kj_per_mol": 9.31}

C#C[C@H](Cl)CS:

{"conformer": "1", "shape": "C2-C3-C5-S6 -67°; C3-C5-S6-H11 64°", "energy_above_the_lowest_kj_per_mol": 0.00}
{"conformer": "2", "shape": "C2-C3-C5-S6 -172°; C3-C5-S6-H11 -63°", "energy_above_the_lowest_kj_per_mol": 2.03}
{"conformer": "3", "shape": "C2-C3-C5-S6 -64°; C3-C5-S6-H11 -74°", "energy_above_the_lowest_kj_per_mol": 5.30}
{"conformer": "4", "shape": "C2-C3-C5-S6 57°; C3-C5-S6-H11 66°", "energy_above_the_lowest_kj_per_mol": 6.24}
{"conformer": "5", "shape": "C2-C3-C5-S6 -174°; C3-C5-S6-H11 77°", "energy_above_the_lowest_kj_per_mol": 8.45}